**Reaction thermochemistry, computed (isolated molecules, 298.15 K, ±0.03 eV)**

{"reaction": "CN(C)CC=NCF + C -> CC=NCF + CN(C)C", "delta_h_ev": 0.116}
{"reaction": "CN(C)CC=NCF + C -> C=NCF + CCN(C)C", "delta_h_ev": 0.337}
{"reaction": "CN(C)CC=NCN + ClCl -> CN(CCl)CC=NCN + Cl", "delta_h_ev": -1.434}
{"reaction": "CN(C)CC=NCN + C -> C=NCN + CCN(C)C", "delta_h_ev": 0.350}
{"reaction": "CN(C)CC=NCO + ClCl -> CN(C)CC=NC(O)Cl + Cl", "delta_h_ev": -1.484}
{"reaction": "CN(C)CC=NCO + C -> CC=NCO + CN(C)C", "delta_h_ev": 0.128}
{"reaction": "CN(C)CC=NCS + ClCl -> CN(C)C(Cl)C=NCS + Cl", "delta_h_ev": -1.427}
{"reaction": "CN(C)CC=NCS + C -> CC=NCS + CN(C)C", "delta_h_ev": 0.134}
{"reaction": "CN(C)CC=NCS(C)(=O)=O + [H][H] -> CN(C)CCNCS(C)(=O)=O", "delta_h_ev": -0.962}
{"reaction": "CN(C)CC=NCS(C)(=O)=O + C -> C=NCS(C)(=O)=O + CCN(C)C", "delta_h_ev": 0.416}
{"reaction": "CN(C)CC=NCc1ccccc1 + C -> CC=NCc1ccccc1 + CN(C)C", "delta_h_ev": 0.136}
{"reaction": "CN(C)CC=NCc1ccccc1 + [H][H] -> CN(C)CCNCc1ccccc1", "delta_h_ev": -0.879}
{"reaction": "CN(C)CN=CCBr + C -> CBr + CC=NCN(C)C", "delta_h_ev": 0.109}
{"reaction": "CN(C)CN=CCBr + [H][H] -> CN(C)CNCCBr", "delta_h_ev": -0.978}
{"reaction": "CN(C)CN=CCC#N + O -> CN(C)CN=CCC(N)=O", "delta_h_ev": -0.882}
{"reaction": "CN(C)CN=CCC#N + ClCl -> CN(C)C(Cl)N=CCC#N + Cl", "delta_h_ev": -1.494}